# Calculated reaction enthalpies from bond strengths (gas phase, 298.15 K, bond dissociation enthalpies in kJ/mol, from a machine-learned potential, ±3 kJ/mol)

N#Cc1cc(C=Nc2cc(F)nc(N)n2)co1 + chlorine (ClCl) -> N#Cc1occ(C=Nc2cc(F)nc(N)n2)c1Cl + hydrogen chloride (Cl): ΔH -100.0 kJ/mol
  broken: C-H in N#Cc1cc(C=Nc2cc(F)nc(N)n2)co1 512.7, Cl-Cl in chlorine (ClCl) 242.0
  formed: C-Cl in N#Cc1occ(C=Nc2cc(F)nc(N)n2)c1Cl 423.6, H-Cl in hydrogen chloride (Cl) 431.1

N#Cc1cc(F)cc(C(=O)O)c1S(N)(=O)=O + hydrogen ([H][H]) -> N#Cc1cc(F)ccc1S(N)(=O)=O + formic acid (O=CO): ΔH -39.0 kJ/mol
  broken: C-C in N#Cc1cc(F)cc(C(=O)O)c1S(N)(=O)=O 422.4, H-H in hydrogen ([H][H]) 435.4
  formed: C-H in N#Cc1cc(F)ccc1S(N)(=O)=O 485.2, C-H in formic acid (O=CO) 411.6

N#Cc1cc(OCO)nc(C(=O)O)c1 + hydrogen fluoride (F) -> O=C(O)F + N#Cc1ccnc(OCO)c1: ΔH 25.5 kJ/mol
  broken: C-C in N#Cc1cc(OCO)nc(C(=O)O)c1 421.4, F-H in hydrogen fluoride (F) 570.3
  formed: C-F in O=C(O)F 508.9, C-H in N#Cc1ccnc(OCO)c1 457.3